Computed reaction enthalpies from bond strengths (isolated molecules, 298.15 K, bond dissociation enthalpies in kJ/mol, ±2 kJ/mol):

NCc1ccncc1 + water, O -> OCc1ccncc1 + ammonia, N
Broken: C-N in NCc1ccncc1 309.9, O-H in water, O 496.4
Formed: C-O in OCc1ccncc1 342.6, N-H in ammonia, N 448.6
ΔH = 806.3 - 791.2 = 15.1 kJ/mol

C=CCCN(C)N=O + hydrogen chloride, Cl -> C=CCCl + CN(C)N=O
Broken: C-C in C=CCCN(C)N=O 270.2, Cl-H in hydrogen chloride, Cl 431.1
Formed: C-Cl in C=CCCl 290.4, C-H in CN(C)N=O 375.3
ΔH = 701.3 - 665.7 = 35.6 kJ/mol